## Bonds broken and formed (computed, gas phase, 298.15 K, bond dissociation enthalpies in kcal/mol, ±0.6 kcal/mol)

CC(C)(C)CSCF + C -> CSCF + CC(C)(C)C: ΔH 2.7 kcal/mol
  broken: S-C in CC(C)(C)CSCF 74.5, C-H in C 104.7
  formed: S-C in CSCF 74.0, C-H in CC(C)(C)C 102.5

CCC=Cc1cccc(NC(C)=O)c1 + N -> CCC=CN + CC(=O)Nc1ccccc1: ΔH 10.3 kcal/mol
  broken: C-C in CCC=Cc1cccc(NC(C)=O)c1 117.2, N-H in N 107.2
  formed: C-N in CCC=CN 101.5, C-H in CC(=O)Nc1ccccc1 112.6

CC(=O)Nc1oc(-c2ccccc2)cc1Br + CCl -> CBr + CC(=O)Nc1oc(-c2ccccc2)cc1Cl: ΔH 1.3 kcal/mol
  broken: Br-C in CC(=O)Nc1oc(-c2ccccc2)cc1Br 87.6, C-Cl in CCl 83.6
  formed: Br-C in CBr 70.2, C-Cl in CC(=O)Nc1oc(-c2ccccc2)cc1Cl 99.7